Electron affinities of radicals (computed, gas phase, 298.15 K, from a machine-learned potential, ±0.4 kcal/mol)

| radical | anion | electron affinity (kcal/mol) |
| --- | --- | --- |
| N#C[CH]C=CCN | N#C[CH-]C=CCN | 40.5 |
| N#CCC=CC[NH] | N#CCC=CC[NH-] | 29.8 |